Geometry (calculated, isolated molecules, Å, at the energy minimum):

N#Cc1cc(C(F)(F)F)n[nH]1, C5H2F3N3:

Rotational constants (GHz): 3.111, 0.594, 0.546

13
C5H2F3N3
H -1.867 0.423 -0.070
F -1.643 -2.128 -0.946
C 0.055 1.350 0.486
C 0.053 -0.710 -0.245
F 0.260 -2.316 -1.940
H 2.166 1.275 0.709
F 0.028 -3.033 0.072
C -0.320 -2.060 -0.769
N -0.376 3.761 1.288
C -0.191 2.677 0.926
N 1.328 -0.429 0.007
N 1.307 0.824 0.448
C -0.800 0.366 0.035

NCN1C[C@H](O)CC1=O, C5H10N2O2:

Rotational constants (GHz): 2.785, 1.263, 1.013

19
C5H10N2O2
C 1.124 -0.018 1.484
H 0.329 1.877 0.765
C 0.286 -1.090 -0.493
N -2.322 0.440 -1.450
H -0.912 0.759 1.372
C -0.918 0.763 -1.549
H -2.725 0.776 -0.587
H -0.544 0.362 -2.487
C 0.898 -1.393 0.864
C 0.033 0.831 0.823
O 0.105 -1.864 -1.412
H -2.453 -0.561 -1.496
H 1.812 -1.975 0.776
H 0.171 -1.977 1.431
H 2.524 0.517 0.246
O 2.415 0.490 1.200
H -0.800 1.845 -1.554
N -0.064 0.233 -0.498
H 1.041 -0.015 2.566

CN[C@H]1C[C@H](NO)[C@H]2[C@H](S(C)(=O)=O)SC[C@@]2(C(C)(C)C)C1, C14H28N2O3S2:

Rotational constants (GHz): 0.333, 0.218, 0.206

49
C14H28N2O3S2
H -3.319 -0.438 1.617
C -0.435 -1.860 -1.168
C -0.506 0.585 -0.271
C -0.243 1.985 -0.872
H 1.194 -2.726 -3.284
H -1.754 -0.298 -1.812
H 1.228 -3.064 -0.475
H -2.569 2.623 -0.128
H -0.356 2.768 -0.122
C 2.020 0.924 -0.230
H 1.699 -1.645 -1.393
H -1.804 -1.327 1.431
H 2.050 3.826 0.634
H 0.286 -3.689 2.043
H -0.191 -3.175 -4.285
H -1.108 -2.221 -0.393
H 2.267 -1.276 0.910
C -2.478 -0.627 0.947
O 4.272 2.181 0.206
H -3.074 1.211 -1.064
O 1.037 -3.092 2.052
N 0.439 -1.818 1.751
H -2.882 -1.082 0.043
C 0.990 -2.014 -0.647
C -1.795 0.711 0.645
C -0.731 -0.389 -1.446
C 0.825 0.242 0.482
H -2.424 1.619 2.491
H -0.920 2.202 -1.696
H -0.078 -0.071 -2.263
H 1.323 2.876 1.982
S 3.119 1.745 0.935
H -0.780 -3.630 -2.088
H 0.671 -1.266 2.573
H -0.932 2.312 1.878
H -0.927 0.720 2.655
S 1.436 2.024 -1.526
C -1.486 1.378 1.990
O 3.275 0.863 2.060
N -0.753 -2.655 -2.355
H 2.910 3.657 2.193
H 2.699 0.196 -0.678
H 0.084 -1.491 -3.886
C 1.206 -1.241 0.644
C -2.856 1.574 -0.060
C 2.241 3.177 1.483
C 0.142 -2.505 -3.496
H 0.770 0.675 1.482
H -3.782 1.527 0.513